## Geometry (computed, gas phase, Å, at the energy minimum)

### CN(C)[C@H]1CC[C@]2(Sc3cnon3)SCN[C@@H]2C1, C11H18N4OS2

Rotational constants (GHz): 0.573, 0.245, 0.215

36
CN(C)[C@H]1CC[C@]2(Sc3cnon3)SCN[C@@H]2C1
C -0.954 3.673 0.612
N -0.908 2.490 1.453
C -2.257 2.033 1.745
C -0.023 1.459 0.911
C 0.350 0.431 1.971
C 1.418 -0.515 1.431
C 0.989 -1.250 0.153
S -0.245 -2.491 0.698
C -0.682 -3.224 -0.825
C -0.021 -4.242 -1.571
N -0.723 -4.518 -2.628
O -1.821 -3.691 -2.565
N -1.783 -2.902 -1.455
S 2.426 -2.026 -0.660
C 2.411 -0.749 -2.012
N 1.557 0.332 -1.592
C 0.421 -0.273 -0.910
C -0.556 0.740 -0.333
H -1.519 4.451 1.123
H -1.432 3.499 -0.363
H 0.056 4.041 0.440
H -2.846 1.813 0.844
H -2.233 1.142 2.367
H -2.776 2.813 2.300
H 0.896 1.993 0.641
H 0.726 0.947 2.854
H -0.532 -0.136 2.273
H 2.318 0.055 1.187
H 1.720 -1.248 2.181
H 0.906 -4.741 -1.358
H 3.426 -0.412 -2.198
H 2.006 -1.214 -2.907
H 2.063 0.936 -0.954
H -0.101 -0.868 -1.664
H -1.469 0.202 -0.068
H -0.809 1.449 -1.122

### CN(C)[C@H]1CC[C@@]2(Sc3cnon3)SCN[C@@H]2C1, C11H18N4OS2

Rotational constants (GHz): 0.652, 0.242, 0.206

36
CN(C)[C@H]1CC[C@@]2(Sc3cnon3)SCN[C@@H]2C1
C -3.515 0.195 0.492
N -2.258 0.881 0.756
C -2.521 2.041 1.596
C -1.269 -0.015 1.370
C -1.021 -1.259 0.510
C -0.395 -0.934 -0.849
C 0.898 -0.150 -0.653
S 2.158 -1.184 0.250
C 2.560 -2.308 -1.022
C 3.555 -2.223 -2.036
N 3.531 -3.308 -2.749
O 2.531 -4.081 -2.206
N 1.945 -3.457 -1.145
S 1.619 0.565 -2.147
C 2.136 2.104 -1.204
N 1.805 1.932 0.192
C 0.622 1.093 0.220
C 0.070 0.713 1.580
H -3.916 -0.305 1.387
H -4.248 0.924 0.153
H -3.398 -0.545 -0.295
H -2.819 1.757 2.618
H -3.329 2.621 1.155
H -1.650 2.687 1.657
H -1.641 -0.348 2.355
H -0.349 -1.915 1.063
H -1.940 -1.822 0.363
H -0.212 -1.853 -1.407
H -1.069 -0.309 -1.439
H 4.244 -1.425 -2.243
H 3.199 2.278 -1.341
H 1.566 2.925 -1.631
H 2.566 1.449 0.656
H -0.167 1.634 -0.311
H 0.749 0.041 2.111
H -0.040 1.601 2.197